**Enthalpies of homolysis of S=CC1CC1, computed (isolated molecules, 298.15 K, ±0.017 eV)**

{"bond": "C-H", "radicals_formed": "S=[C]C1CC1 + [H]", "enthalpy_of_homolysis_ev": 3.931}
{"bond": "C-H", "radicals_formed": "S=C[C]1CC1 + [H]", "enthalpy_of_homolysis_ev": 3.971}
{"bond": "C-C", "radicals_formed": "[CH]=S + [CH]1CC1", "enthalpy_of_homolysis_ev": 4.216}
{"bond": "C-H", "radicals_formed": "S=CC1[CH]C1 + [H]", "enthalpy_of_homolysis_ev": 4.720}